## Calculated bonds broken and formed (gas phase, 298.15 K, bond dissociation enthalpies in kJ/mol, machine-learned potential, ±2 kJ/mol)

CC(=O)Oc1cncc(C)c1 + chloromethane, CCl -> Cc1cncc(C)c1 + CC(=O)OCl: ΔH 136 kJ/mol
  broken: C-O in CC(=O)Oc1cncc(C)c1 416, C-Cl in chloromethane, CCl 350
  formed: C-C in Cc1cncc(C)c1 433, O-Cl in CC(=O)OCl 197